## Computed bonds broken and formed (gas phase, 298.15 K, bond dissociation enthalpies in kJ/mol, from a machine-learned potential, ±2 kJ/mol)

Cc1nc(C(=O)O)cs1 + water (O) -> methanol (CO) + O=C(O)c1cscn1; broken C-C in Cc1nc(C(=O)O)cs1 446, O-H in water (O) 496; formed C-O in methanol (CO) 384, C-H in O=C(O)c1cscn1 473; ΔH 942 - 857 = 85 kJ/mol

NCCNCC=O + water (O) -> ethanolamine (NCCO) + NCC=O; broken C-N in NCCNCC=O 351, O-H in water (O) 496; formed C-O in ethanolamine (NCCO) 405, N-H in NCC=O 422; ΔH 847 - 827 = 20 kJ/mol

c1ccc(-c2cnn[nH]2)cc1 + hydrogen sulfide (S) -> thiophenol (Sc1ccccc1) + c1c[nH]nn1; broken C-C in c1ccc(-c2cnn[nH]2)cc1 531, S-H in hydrogen sulfide (S) 380; formed C-S in thiophenol (Sc1ccccc1) 366, C-H in c1c[nH]nn1 508; ΔH 911 - 874 = 37 kJ/mol